Calculated positions (Å), relaxed positions (Å), forces (eV/Å, ±0.009) and work on the way back, half of force times distance (eV), distorted molecules. Atoms in the order of the SMILES, hydrogens last

# CC(=O)c1ccc(C2CC2)cc1

24
positions, relaxed positions, forces, work
C -2.637 3.196 -0.734 -2.517 3.234 -0.771 1.997 -1.577 1.061 0.070
C -1.462 2.731 0.392 -1.521 2.803 0.277 -5.891 -2.300 -9.894 0.660
O -1.307 3.553 1.147 -1.282 3.510 1.237 2.914 4.406 6.836 0.249
C -0.839 1.502 -0.029 -0.836 1.489 0.108 4.264 -0.666 7.378 0.516
C 0.102 1.105 1.155 0.086 1.082 1.076 -1.575 -4.372 -6.574 0.323
C 0.679 -0.207 0.979 0.744 -0.130 0.956 2.909 2.669 3.605 0.156
C 0.571 -1.031 -0.100 0.502 -0.975 -0.134 -3.019 0.100 -3.629 0.169
C 1.278 -2.317 -0.266 1.191 -2.276 -0.289 -2.996 1.454 -1.044 0.172
C 2.598 -2.442 0.313 2.623 -2.441 0.155 6.250 1.009 -4.171 0.408
C 1.562 -3.144 0.932 1.528 -3.111 0.922 -1.789 0.838 2.278 0.033
C -0.363 -0.628 -1.175 -0.420 -0.563 -1.096 2.234 5.530 8.513 0.452
C -1.070 0.619 -1.013 -1.082 0.652 -0.979 0.263 -1.817 -1.778 -0.062
H -2.101 3.251 -1.651 -2.041 3.291 -1.750 0.514 -0.088 -1.038 0.065
H -3.413 2.457 -0.878 -3.333 2.516 -0.841 -0.574 0.328 0.266 -0.008
H -2.837 4.208 -0.482 -2.910 4.209 -0.499 -1.019 0.490 0.462 0.034
H 0.287 1.730 1.936 0.271 1.735 1.916 0.425 1.542 1.959 -0.019
H 1.582 -0.484 1.718 1.454 -0.421 1.719 -2.345 0.507 -1.256 0.165
H 0.914 -2.812 -1.198 0.906 -2.826 -1.176 1.065 0.173 0.843 0.004
H 3.180 -2.960 -0.499 3.266 -3.055 -0.457 -0.085 -0.079 1.406 0.030
H 3.260 -1.540 0.572 3.099 -1.578 0.596 -1.710 -1.358 0.452 0.169
H 1.236 -2.712 1.851 1.259 -2.704 1.884 -0.439 0.131 0.520 0.004
H 1.371 -4.147 0.868 1.424 -4.182 0.833 0.187 -2.354 -0.228 0.050
H -0.628 -1.152 -1.910 -0.620 -1.202 -1.945 -1.546 -4.470 -5.722 0.206
H -1.810 0.889 -1.750 -1.791 0.941 -1.742 -0.032 -0.096 -0.247 -0.004

Sum of the work: 3.841 eV. Energy above the relaxed shape: 3.992 eV

# CSSCC#N

11
positions, relaxed positions, forces, work
C -1.562 1.096 -0.581 -1.528 1.094 -0.598 0.767 -1.400 0.510 0.010
S 0.146 1.702 -0.383 0.164 1.693 -0.375 0.007 -0.410 0.276 0.003
S 0.773 0.710 1.290 0.770 0.747 1.314 -0.302 0.919 0.517 0.024
C 1.543 -0.787 0.700 1.531 -0.776 0.668 -0.422 -0.153 -1.770 0.030
C 0.544 -1.631 -0.003 0.568 -1.643 0.000 2.918 1.903 1.947 0.027
N -0.221 -2.284 -0.517 -0.213 -2.303 -0.538 -2.258 -1.810 -1.543 0.024
H -1.549 0.006 -0.832 -1.540 0.033 -0.826 -0.113 1.013 0.379 0.014
H -2.137 1.313 0.323 -2.117 1.307 0.289 0.062 -0.076 -0.314 0.006
H -1.906 1.636 -1.426 -1.926 1.655 -1.443 -0.605 0.565 -0.708 0.017
H 1.963 -1.298 1.541 1.954 -1.290 1.530 0.136 -0.317 0.498 -0.005
H 2.343 -0.516 -0.002 2.333 -0.518 -0.019 -0.188 -0.235 0.209 -0.001

Sum of the work: 0.150 eV. Energy above the relaxed shape: 0.150 eV

# C=C(C)CC(=O)/C=C(\O)c1ccc(C#N)cc1

30
positions, relaxed positions, forces, work
C -0.581 3.866 0.574 -0.593 3.861 0.578 -2.290 1.069 -0.867 0.009
C 0.603 3.357 0.803 0.593 3.301 0.816 0.968 -1.493 1.132 0.044
C 1.054 2.984 2.205 1.076 2.984 2.200 0.805 0.941 -0.116 0.009
C 1.556 2.944 -0.277 1.538 2.948 -0.302 -1.854 0.452 -1.586 0.037
C 1.807 1.471 -0.376 1.831 1.464 -0.371 1.511 -1.548 0.557 0.025
O 3.018 1.060 -0.364 3.005 1.066 -0.389 -2.106 0.452 -0.259 0.018
C 0.690 0.521 -0.414 0.712 0.554 -0.420 0.639 1.056 -0.110 0.025
C 0.925 -0.826 -0.483 0.919 -0.793 -0.490 -1.346 1.069 0.386 0.020
O 2.127 -1.320 -0.488 2.140 -1.308 -0.519 0.923 -0.089 -0.245 0.009
C -0.179 -1.795 -0.510 -0.158 -1.802 -0.542 1.095 -1.338 -0.592 0.026
C 0.172 -3.147 -0.739 0.180 -3.146 -0.719 1.102 -0.363 0.332 0.008
C -0.796 -4.131 -0.769 -0.807 -4.118 -0.775 -0.583 1.074 -0.155 0.011
C -2.149 -3.754 -0.668 -2.147 -3.753 -0.652 0.571 -0.044 0.287 0.003
C -3.144 -4.757 -0.710 -3.173 -4.753 -0.710 -2.577 -2.287 -0.307 0.033
N -4.004 -5.569 -0.775 -4.002 -5.560 -0.755 1.951 1.760 0.192 0.012
C -2.525 -2.434 -0.474 -2.495 -2.411 -0.472 3.334 0.206 -0.202 0.052
C -1.503 -1.460 -0.402 -1.504 -1.446 -0.416 -1.886 1.085 0.149 0.007
H -1.279 4.097 1.399 -1.263 4.120 1.387 0.545 -0.128 -0.531 0.006
H -0.967 4.095 -0.455 -0.917 4.087 -0.429 0.574 -0.260 1.081 0.029
H 1.260 1.908 2.285 1.271 1.915 2.308 -0.224 0.247 0.064 0.000
H 0.347 3.332 2.969 0.347 3.280 2.950 0.120 -0.345 -0.246 0.011
H 2.024 3.505 2.404 2.016 3.499 2.405 -0.631 -0.449 -0.057 0.004
H 2.477 3.448 -0.159 2.494 3.455 -0.178 1.099 0.380 0.014 0.011
H 1.080 3.269 -1.255 1.107 3.251 -1.259 0.687 -0.344 0.860 0.011
H -0.315 0.928 -0.367 -0.285 0.960 -0.398 0.276 -0.173 -0.092 0.003
H 2.721 -0.507 -0.494 2.762 -0.531 -0.483 0.254 -0.150 0.152 0.008
H 1.252 -3.433 -0.835 1.219 -3.419 -0.811 -1.269 0.438 0.094 0.025
H -0.576 -5.159 -0.910 -0.545 -5.157 -0.913 0.346 -0.654 -0.094 0.005
H -3.510 -2.177 -0.393 -3.535 -2.138 -0.374 -2.308 0.639 0.191 0.043
H -1.801 -0.388 -0.278 -1.788 -0.415 -0.269 0.274 -1.202 -0.032 0.018

Sum of the work: 0.523 eV. Energy above the relaxed shape: 0.527 eV